Calculated positions (Å), relaxed molecules. Atoms in the order of the SMILES, hydrogens last

22
C6H12O3S
C -2.161 -1.130 -1.268
C -0.673 -1.450 -1.406
C -0.014 -1.644 -0.077
C 0.933 -0.883 0.482
O 1.468 -1.249 1.684
C 1.527 0.344 -0.140
S 1.295 1.803 0.856
C -0.456 1.989 0.952
O 1.778 1.484 2.178
O 1.842 2.925 0.156
H -2.635 -1.040 -2.245
H -2.675 -1.915 -0.713
H -2.308 -0.194 -0.730
H -0.184 -0.665 -1.982
H -0.562 -2.366 -1.991
H -0.333 -2.500 0.507
H 1.778 -0.454 2.141
H 1.119 0.563 -1.122
H 2.614 0.266 -0.215
H -0.885 1.084 1.372
H -0.626 2.839 1.608
H -0.844 2.191 -0.043

SMILES: CC/C=C(/O)CS(C)(=O)=O


21
C6H10O4S
C -2.031 -0.940 1.257
S -1.659 -1.972 -0.123
O -2.868 -2.151 -0.885
O -0.903 -3.106 0.318
C -0.590 -0.956 -1.178
O -1.336 0.108 -1.686
C 0.608 -0.481 -0.433
C 0.881 0.806 -0.226
C 2.072 1.253 0.511
C 2.654 2.574 0.264
O 1.861 2.339 1.425
H -1.137 -0.798 1.854
H -2.795 -1.473 1.819
H -2.418 0.005 0.889
H -0.302 -1.678 -1.953
H -2.142 -0.264 -2.061
H 1.259 -1.261 -0.055
H 0.217 1.574 -0.603
H 2.720 0.473 0.895
H 2.198 3.217 -0.478
H 3.709 2.731 0.452

SMILES: CS(=O)(=O)[C@@H](O)/C=C/[C@H]1CO1


19
C6H8N2O3
C 2.587 -0.120 2.504
O 1.752 -0.973 1.706
C 1.111 -0.360 0.713
O 1.203 0.827 0.500
C 0.316 -1.353 -0.094
C -0.852 -0.856 -0.929
O -1.699 -1.644 -1.307
N -0.856 0.459 -1.260
C -1.955 1.007 -2.011
C -2.979 1.620 -1.149
N -3.766 2.121 -0.468
H 1.991 0.665 2.960
H 3.019 -0.764 3.257
H 3.361 0.328 1.886
H -0.060 -2.136 0.558
H 1.014 -1.839 -0.780
H -0.180 1.059 -0.808
H -2.415 0.197 -2.574
H -1.594 1.762 -2.706

SMILES: COC(=O)CC(=O)NCC#N